# Bonds broken and formed, calculated (isolated molecules, 298.15 K, bond dissociation enthalpies in kJ/mol, from a machine-learned potential, ±2 kJ/mol)

C#CCNC(=O)CC(=O)O + OO -> O + C#CCNC(=O)CC(=O)OO: ΔH -17.1 kJ/mol
  broken: H-O in C#CCNC(=O)CC(=O)O 466.8, O-O in OO 209.5
  formed: H-O in O 496.4, O-O in C#CCNC(=O)CC(=O)OO 197.0